## Reaction enthalpies from bond strengths (computed, isolated molecules, 298.15 K, bond dissociation enthalpies in kJ/mol, machine-learned potential, ±2 kJ/mol)

COC1(C)OCCO1 + chlorine (ClCl) -> CC1(OCCl)OCCO1 + hydrogen chloride (Cl); broken C-H in COC1(C)OCCO1 406, Cl-Cl in chlorine (ClCl) 242; formed C-Cl in CC1(OCCl)OCCO1 345, H-Cl in hydrogen chloride (Cl) 431; ΔH 648 - 776 = -128 kJ/mol